Electron affinities of radicals, calculated (isolated molecules, 298.15 K, machine-learned potential, ±0.02 eV)

| radical | anion | electron affinity (eV) |
| --- | --- | --- |
| COC(=O)c1cnc(C([NH])=O)nc1 | COC(=O)c1cnc(C([NH-])=O)nc1 | 3.081 |